**Conformers of N#Cc1cccc(NC(=O)CBr)c1 (computed, isolated molecules, atoms numbered as in the SMILES, hydrogens last, machine-learned potential, ±0.4 kJ/mol)**

conformer  shape                                                      ΔE (kJ/mol)
1          C6-C7-N8-C9 179°; C7-N8-C9-O10 0°; N8-C9-C11-Br12 4°       0.00
2          C6-C7-N8-C9 -50°; C7-N8-C9-O10 -176°; N8-C9-C11-Br12 100°  22.27
3          C6-C7-N8-C9 133°; C7-N8-C9-O10 -174°; N8-C9-C11-Br12 98°   22.85
4          C6-C7-N8-C9 65°; C7-N8-C9-O10 178°; N8-C9-C11-Br12 71°     23.30